Heats of reaction, computed (gas phase, 298.15 K, ±3 kJ/mol)

| reaction | type | reaction enthalpy (kJ/mol) |
| --- | --- | --- |
| CN(C)C(N)C(=O)NCC1CC1 + methane, C -> CC(N)N(C)C + O=CNCC1CC1 | exchange of groups with methane | 47 |
| CN(C)C(N)C(=O)NCC1CC1 + methane, C -> CC(=O)NCC1CC1 + CN(C)CN | exchange of groups with methane | 31 |
| CN(C)C(N)C(=O)NCC1CC1 + chlorine, ClCl -> CN(CCl)C(N)C(=O)NCC1CC1 + hydrogen chloride, Cl | chlorination of a saturated carbon | -131 |
| CN(C)C(N)C(=O)NCC1CC1 + hydrogen, [H][H] -> CCCCNC(=O)C(N)N(C)C | opening of the three-membered ring with hydrogen | -149 |
| CN(C)C(N)C(=O)NCC1CO1 + methane, C -> methyloxirane, CC1CO1 + CNC(=O)C(N)N(C)C | exchange of groups with methane | 16 |
| CN(C)C(N)C(=O)NCC1CO1 + chlorine, ClCl -> CN(C)C(N)C(=O)NC(Cl)C1CO1 + hydrogen chloride, Cl | chlorination of a saturated carbon | -127 |
| CN(C)C(N)C(=O)NCC1CO1 + water, O -> CN(C)C(N)C(=O)O + aminomethyloxirane, NCC1CO1 | hydrolysis of the C(=O)-N bond | 43 |
| CN(C)C(N)C(=O)NCC1CO1 + methane, C -> CC(=O)NCC1CO1 + CN(C)CN | exchange of groups with methane | 28 |
| CN(C)C(N)C(=O)NCF + methane, C -> CC(=O)NCF + CN(C)CN | exchange of groups with methane | 31 |
| CN(C)C(N)C(=O)NCF + chlorine, ClCl -> CN(C)C(N)(Cl)C(=O)NCF + hydrogen chloride, Cl | chlorination of a saturated carbon | -130 |
| CN(C)C(N)C(=O)NCF + water, O -> CN(C)C(N)C(=O)O + NCF | hydrolysis of the C(=O)-N bond | 23 |
| CN(C)C(N)C(=O)NCF + chlorine, ClCl -> CN(CCl)C(N)C(=O)NCF + hydrogen chloride, Cl | chlorination of a saturated carbon | -129 |